Conformers, calculated (isolated molecules, atoms numbered as in the SMILES, hydrogens last, ±0.4 kJ/mol)

**C=CC[C@@H]1N[C@@H]1c1cccs1**

conformer,shape,ΔE (kJ/mol)
1,C1-C2-C3-C4 117°; C2-C3-C4-N5 154°; N5-C6-C7-C8 -173°,0.0
2,C1-C2-C3-C4 -9°; C2-C3-C4-N5 161°; N5-C6-C7-C8 7°,1.9
3,C1-C2-C3-C4 6°; C2-C3-C4-N5 -82°; N5-C6-C7-C8 10°,3.9
4,C1-C2-C3-C4 6°; C2-C3-C4-N5 -74°; N5-C6-C7-C8 26°,6.6
5,C1-C2-C3-C4 117°; C2-C3-C4-N5 164°; N5-C6-C7-C8 20°,6.8

**C=CC[C@@H]1N[C@H]1c1cccs1**

conformer,shape,ΔE (kJ/mol)
1,C1-C2-C3-C4 119°; C2-C3-C4-N5 155°; N5-C6-C7-C8 97°,0.0
2,C1-C2-C3-C4 -9°; C2-C3-C4-N5 156°; N5-C6-C7-C8 90°,0.0
3,C1-C2-C3-C4 -119°; C2-C3-C4-N5 -79°; N5-C6-C7-C8 -56°,1.2
4,C1-C2-C3-C4 119°; C2-C3-C4-N5 155°; N5-C6-C7-C8 -54°,1.7
5,C1-C2-C3-C4 -115°; C2-C3-C4-N5 158°; N5-C6-C7-C8 -51°,2.7

**CS(=O)(=O)c1nc(C#N)cc(C(N)=O)n1**

conformer,shape,ΔE (kJ/mol)
1,C1-S2-C5-N6 0°; C10-C11-C12-N13 180°; C11-C12-N13-H20 180°,0.0
2,C1-S2-C5-N6 -180°; C10-C11-C12-N13 -180°; C11-C12-N13-H20 0°,10.9

**C=CCC[C@@H]([SiH3])CN**

conformer,shape,ΔE (kJ/mol)
1,C1-C2-C3-C4 122°; C2-C3-C4-C5 -59°; C3-C4-C5-Si6 178°; C4-C5-C7-N8 -69°; C5-C7-N8-H22 -173°,0.0
2,C1-C2-C3-C4 118°; C2-C3-C4-C5 -179°; C3-C4-C5-Si6 172°; C4-C5-C7-N8 -70°; C5-C7-N8-H22 71°,1.6
3,C1-C2-C3-C4 -121°; C2-C3-C4-C5 62°; C3-C4-C5-Si6 65°; C4-C5-C7-N8 64°; C5-C7-N8-H22 -62°,2.7
4,C1-C2-C3-C4 119°; C2-C3-C4-C5 177°; C3-C4-C5-Si6 72°; C4-C5-C7-N8 64°; C5-C7-N8-H22 71°,3.6
5,C1-C2-C3-C4 116°; C2-C3-C4-C5 174°; C3-C4-C5-Si6 -72°; C4-C5-C7-N8 54°; C5-C7-N8-H22 -178°,4.5

**CC(C)(C)CC(=O)c1nnn([C@@H](F)S)n1**

conformer,shape,ΔE (kJ/mol)
1,C1-C2-C5-C6 56°; C2-C5-C6-O7 82°; C5-C6-C8-N9 -8°; N10-N11-C12-F13 102°; N11-C12-S14-H28 -49°,0.0
2,C1-C2-C5-C6 -56°; C2-C5-C6-O7 -82°; C5-C6-C8-N9 7°; N10-N11-C12-F13 102°; N11-C12-S14-H28 -50°,0.2
3,C1-C2-C5-C6 180°; C2-C5-C6-O7 2°; C5-C6-C8-N9 3°; N10-N11-C12-F13 103°; N11-C12-S14-H28 -49°,2.1
4,C1-C2-C5-C6 -66°; C2-C5-C6-O7 81°; C5-C6-C8-N9 174°; N10-N11-C12-F13 104°; N11-C12-S14-H28 -52°,3.9

**CO[C@@H](O)[C@H](O)Cc1ccco1**

conformer,shape,ΔE (kJ/mol)
1,C1-O2-C3-O4 62°; O2-C3-O4-H17 75°; O2-C3-C5-O6 -66°; C3-C5-O6-H19 64°; C3-C5-C7-C8 -175°; hydrogen bond O4-H···O6 2.24 Å,0.0
2,C1-O2-C3-O4 68°; O2-C3-O4-H17 53°; O2-C3-C5-O6 47°; C3-C5-O6-H19 -43°; C3-C5-C7-C8 54°; hydrogen bond O6-H···O2 2.10 Å,3.8
3,C1-O2-C3-O4 67°; O2-C3-O4-H17 65°; O2-C3-C5-O6 63°; C3-C5-O6-H19 -50°; C3-C5-C7-C8 -76°; hydrogen bond O6-H···O2 2.25 Å,3.9
4,C1-O2-C3-O4 65°; O2-C3-O4-H17 155°; O2-C3-C5-O6 -171°; C3-C5-O6-H19 -83°; C3-C5-C7-C8 56°; hydrogen bond O4-H···O6 2.17 Å,5.6
5,C1-O2-C3-O4 64°; O2-C3-O4-H17 158°; O2-C3-C5-O6 -172°; C3-C5-O6-H19 -171°; C3-C5-C7-C8 -174°; hydrogen bond O4-H···O6 2.12 Å,6.6